Effects of one substituent (calculated, gas phase, 298.15 K, ±2 kJ/mol)

**Bond dissociation enthalpy**

substituent: molecule, product, bond dissociation enthalpy (kJ/mol)
acetamido: CC(=O)NCC(O)(C#N)C(N)=O, CC(=O)NC[C](O)C(N)=O + [C]#N, 421
benzyl: N#CC(O)(CCc1ccccc1)C(N)=O, [C]#N + NC(=O)[C](O)CCc1ccccc1, 412
acetyl: CC(=O)CC(O)(C#N)C(N)=O, CC(=O)C[C](O)C(N)=O + [C]#N, 416
methyl: CCC(O)(C#N)C(N)=O, CC[C](O)C(N)=O + [C]#N, 424
H: CC(O)(C#N)C(N)=O, C[C](O)C(N)=O + [C]#N, 420
trifluoromethoxy: N#CC(O)(COC(F)(F)F)C(N)=O, [C]#N + NC(=O)[C](O)COC(F)(F)F, 419

acetoxy: CC(=O)OCC(C)CN(C)C, [CH2]OC(C)=O + C[CH]CN(C)C, 372
ethynyl: C#CCC(C)CN(C)C, C#C[CH2] + C[CH]CN(C)C, 326
chloro: CC(CCl)CN(C)C, C[CH]CN(C)C + [CH2]Cl, 368
H: CC(C)CN(C)C, [CH3] + C[CH]CN(C)C, 369
phenyl: CC(Cc1ccccc1)CN(C)C, C[CH]CN(C)C + [CH2]c1ccccc1, 322
acetamido: CC(=O)NCC(C)CN(C)C, [CH2]NC(C)=O + C[CH]CN(C)C, 353
methoxycarbonyl: COC(=O)CC(C)CN(C)C, [CH2]C(=O)OC + C[CH]CN(C)C, 360
amino: CC(CN)CN(C)C, C[CH]CN(C)C + [CH2]N, 340
fluoro: CC(CF)CN(C)C, C[CH]CN(C)C + [CH2]F, 379
isopropyl: CC(C)CC(C)CN(C)C, [CH2]C(C)C + C[CH]CN(C)C, 364
nitro: CC(CN(C)C)C[N+](=O)[O-], C[CH]CN(C)C + [CH2][N+](=O)[O-], 379
hydroxymethyl: CC(CCO)CN(C)C, C[CH]CN(C)C + [CH2]CO, 381

**Proton affinity**

substituent: molecule, product, proton affinity (kJ/mol)
acetoxy: CC(=O)OCOC(=O)C(N)C(=O)O, CC(=O)OCOC(=O)C([NH3+])C(=O)O, 912
H: COC(=O)C(N)C(=O)O, COC(=O)C([NH3+])C(=O)O, 904
ethynyl: C#CCOC(=O)C(N)C(=O)O, C#CCOC(=O)C([NH3+])C(=O)O, 904
vinyl: C=CCOC(=O)C(N)C(=O)O, C=CCOC(=O)C([NH3+])C(=O)O, 909
trifluoromethyl: NC(C(=O)O)C(=O)OCC(F)(F)F, [NH3+]C(C(=O)O)C(=O)OCC(F)(F)F, 885
ethyl: CCCOC(=O)C(N)C(=O)O, CCCOC(=O)C([NH3+])C(=O)O, 909
benzyl: NC(C(=O)O)C(=O)OCCc1ccccc1, [NH3+]C(C(=O)O)C(=O)OCCc1ccccc1, 930
cyano: N#CCOC(=O)C(N)C(=O)O, N#CCOC(=O)C([NH3+])C(=O)O, 878
cyclopropyl: NC(C(=O)O)C(=O)OCC1CC1, [NH3+]C(C(=O)O)C(=O)OCC1CC1, 914
methyl: CCOC(=O)C(N)C(=O)O, CCOC(=O)C([NH3+])C(=O)O, 909
isopropyl: CC(C)COC(=O)C(N)C(=O)O, CC(C)COC(=O)C([NH3+])C(=O)O, 912
chloro: NC(C(=O)O)C(=O)OCCl, [NH3+]C(C(=O)O)C(=O)OCCl, 895